Relaxed molecules: computed positions (Å); atoms in the order of the SMILES, hydrogens last

C=C[C@H](C#N)OC/C=C\c1ccncc1

27
C=C[C@H](C#N)OC/C=C\c1ccncc1
C 2.663 2.523 -2.418
C 2.650 1.205 -2.252
C 1.414 0.368 -2.110
C 0.181 1.187 -2.151
N -0.784 1.822 -2.151
O 1.501 -0.337 -0.892
C 0.527 -1.380 -0.789
C 0.729 -2.091 0.507
C 0.018 -1.883 1.623
C -1.051 -0.890 1.812
C -0.996 0.394 1.271
C -2.059 1.264 1.488
N -3.142 0.956 2.205
C -3.177 -0.268 2.742
C -2.170 -1.210 2.582
H 1.751 3.100 -2.459
H 3.598 3.054 -2.519
H 3.569 0.634 -2.204
H 1.355 -0.343 -2.944
H 0.666 -2.074 -1.624
H -0.479 -0.958 -0.854
H 1.501 -2.850 0.525
H 0.222 -2.516 2.478
H -0.135 0.724 0.709
H -2.036 2.258 1.060
H -4.054 -0.504 3.329
H -2.262 -2.185 3.040

C3 [C@H]: H19, C4, O6 anticlockwise seen from C2
C8=C9 Z: C7 and C10 on the same side

FC(F)(F)c1ccc(-c2ccc([SiH3])o2)cc1

25
FC(F)(F)c1ccc(-c2ccc([SiH3])o2)cc1
F -3.762 -3.052 -2.121
C -3.242 -3.075 -0.889
F -4.267 -2.927 -0.035
F -2.746 -4.299 -0.687
C -2.207 -2.009 -0.698
C -2.328 -0.799 -1.376
C -1.397 0.204 -1.163
C -0.337 0.014 -0.272
C 0.638 1.072 -0.056
C 0.780 2.328 -0.570
C 1.945 2.879 0.038
C 2.444 1.932 0.885
Si 3.916 1.915 2.010
O 1.640 0.819 0.828
C -0.226 -1.204 0.403
C -1.158 -2.211 0.191
H -3.142 -0.648 -2.068
H -1.494 1.140 -1.695
H 0.138 2.801 -1.292
H 2.365 3.856 -0.127
H 4.567 3.229 1.860
H 4.850 0.841 1.626
H 3.501 1.708 3.408
H 0.591 -1.359 1.090
H -1.065 -3.153 0.711